# Conformers of COC(=O)[C@@]1(C/N=N/[C@@H]2CCCNC2)CSCO[C@@]1(Br)NC(C)=O (computed, gas phase, atoms numbered as in the SMILES, hydrogens last, machine-learned potential, ±0.1 kcal/mol)

{"conformer": "1", "shape": "C1-O2-C3-O4 -2°; O2-C3-C5-C6 121°; C3-C5-C6-N7 -56°; C5-C6-N7-N8 134°; N7-N8-C9-C10 -131°; C3 on C5 axial; C6 on C5 equatorial; Br20 on C19 axial; N21 on C19 equatorial; N8 on C9 equatorial; hydrogen bond N21-H···N7 1.98 Å", "relative_energy_kcal_per_mol": 0.00}
{"conformer": "2", "shape": "C1-O2-C3-O4 -1°; O2-C3-C5-C6 8°; C3-C5-C6-N7 70°; C5-C6-N7-N8 148°; N7-N8-C9-C10 -113°; C3 on C5 equatorial; C6 on C5 axial; Br20 on C19 equatorial; N21 on C19 axial; N8 on C9 equatorial; hydrogen bond N21-H···O4 1.94 Å", "relative_energy_kcal_per_mol": 1.87}
{"conformer": "3", "shape": "C1-O2-C3-O4 -2°; O2-C3-C5-C6 3°; C3-C5-C6-N7 69°; C5-C6-N7-N8 -154°; N7-N8-C9-C10 110°; C3 on C5 equatorial; C6 on C5 axial; Br20 on C19 equatorial; N21 on C19 axial; N8 on C9 equatorial; hydrogen bond N21-H···O4 1.92 Å", "relative_energy_kcal_per_mol": 3.59}
{"conformer": "4", "shape": "C1-O2-C3-O4 -1°; O2-C3-C5-C6 -84°; C3-C5-C6-N7 39°; C5-C6-N7-N8 106°; N7-N8-C9-C10 -128°; C3 on C5 axial; C6 on C5 equatorial; Br20 on C19 axial; N21 on C19 equatorial; N8 on C9 equatorial", "relative_energy_kcal_per_mol": 4.91}
{"conformer": "5", "shape": "C1-O2-C3-O4 -2°; O2-C3-C5-C6 -66°; C3-C5-C6-N7 -62°; C5-C6-N7-N8 96°; N7-N8-C9-C10 -125°; C3 on C5 axial; C6 on C5 equatorial; Br20 on C19 axial; N21 on C19 equatorial; N8 on C9 equatorial; hydrogen bond N21-H···O4 2.07 Å", "relative_energy_kcal_per_mol": 5.84}